Conformers, calculated (gas phase, atoms numbered as in the SMILES, hydrogens last, from a machine-learned potential, ±0.004 eV)

**CC(=O)C(C)(C)CN(C)C**

conformer: shape, ΔE (eV)
- 1: C1-C2-C4-C5 -145°; C2-C4-C7-N8 -60°; C4-C7-N8-C9 104°, 0.000
- 2: C1-C2-C4-C5 21°; C2-C4-C7-N8 -82°; C4-C7-N8-C9 68°, 0.001
- 3: C1-C2-C4-C5 -171°; C2-C4-C7-N8 31°; C4-C7-N8-C9 -168°, 0.014
- 4: C1-C2-C4-C5 -46°; C2-C4-C7-N8 -180°; C4-C7-N8-C9 121°, 0.043
- 5: C1-C2-C4-C5 37°; C2-C4-C7-N8 180°; C4-C7-N8-C9 119°, 0.065

**CSc1nc(P(C)C)ns1**

- 1: C1-S2-C3-N4 2°; N4-C5-P6-C7 161°, 0.000
- 2: C1-S2-C3-N4 0°; N4-C5-P6-C7 -131°, 0.088